Computed conformers (isolated molecules, atoms numbered as in the SMILES, hydrogens last, ±0.004 eV)

CN(C)C/C(O)=C/c1ccc(C#N)cc1:

| conformer | shape | energy above the lowest (eV) |
| --- | --- | --- |
| 1 | C1-N2-C4-C5 -74°; N2-C4-C5-O6 -38°; C4-C5-O6-H24 14°; C5-C7-C8-C9 -2°; hydrogen bond O6-H···N2 2.01 Å | 0.000 |
| 2 | C1-N2-C4-C5 -77°; N2-C4-C5-O6 165°; C4-C5-O6-H24 168°; C5-C7-C8-C9 -39° | 0.236 |
| 3 | C1-N2-C4-C5 163°; N2-C4-C5-O6 162°; C4-C5-O6-H24 -7°; C5-C7-C8-C9 180° | 0.260 |
| 4 | C1-N2-C4-C5 -68°; N2-C4-C5-O6 -63°; C4-C5-O6-H24 172°; C5-C7-C8-C9 -39° | 0.283 |

CN(C)C/C(O)=C/c1ccc(N)cc1:

| conformer | shape | energy above the lowest (eV) |
| --- | --- | --- |
| 1 | C1-N2-C4-C5 164°; N2-C4-C5-O6 -41°; C4-C5-O6-H23 16°; C5-C7-C8-C9 177°; C10-C11-N12-H27 28°; hydrogen bond O6-H···N2 2.05 Å | 0.000 |
| 2 | C1-N2-C4-C5 165°; N2-C4-C5-O6 -41°; C4-C5-O6-H23 16°; C5-C7-C8-C9 -4°; C10-C11-N12-H27 155°; hydrogen bond O6-H···N2 2.05 Å | 0.001 |
| 3 | C1-N2-C4-C5 -76°; N2-C4-C5-O6 165°; C4-C5-O6-H23 170°; C5-C7-C8-C9 -43°; C10-C11-N12-H27 28° | 0.183 |
| 4 | C1-N2-C4-C5 171°; N2-C4-C5-O6 -64°; C4-C5-O6-H23 -173°; C5-C7-C8-C9 -138°; C10-C11-N12-H27 -27° | 0.206 |
| 5 | C1-N2-C4-C5 73°; N2-C4-C5-O6 -69°; C4-C5-O6-H23 -175°; C5-C7-C8-C9 46°; C10-C11-N12-H27 -157° | 0.216 |

COC(=O)/C=C(\O)CC(=O)O:

| conformer | shape | energy above the lowest (eV) |
| --- | --- | --- |
| 1 | C1-O2-C3-O4 0°; O2-C3-C5-C6 179°; C5-C6-O7-H16 -1°; C5-C6-C8-C9 108°; C6-C8-C9-O10 -18°; hydrogen bond O7-H···O4 1.73 Å | 0.000 |
| 2 | C1-O2-C3-O4 0°; O2-C3-C5-C6 -180°; C5-C6-O7-H16 1°; C5-C6-C8-C9 -123°; C6-C8-C9-O10 -133°; hydrogen bond O7-H···O4 1.72 Å | 0.004 |
| 3 | C1-O2-C3-O4 0°; O2-C3-C5-C6 -180°; C5-C6-O7-H16 0°; C5-C6-C8-C9 2°; C6-C8-C9-O10 15°; hydrogen bond O7-H···O4 1.70 Å | 0.026 |
| 4 | C1-O2-C3-O4 -1°; O2-C3-C5-C6 -180°; C5-C6-O7-H16 1°; C5-C6-C8-C9 -117°; C6-C8-C9-O10 140°; hydrogen bond O7-H···O4 1.68 Å | 0.035 |